**Heats of reaction, calculated (isolated molecules, 298.15 K, ±3 kJ/mol)**

reaction: type | reaction enthalpy (kJ/mol) | ΔG (kJ/mol)
C=CC1CCCC(c2ccccc2)C1 + hydrogen chloride, Cl ⇌ CC(Cl)C1CCCC(c2ccccc2)C1: addition of hydrogen chloride to the C=C bond | -73.0 | -26.1
C=CC1CCCC(c2ccccc2)C1 + hydrogen bromide, Br ⇌ BrCCC1CCCC(c2ccccc2)C1: addition of hydrogen bromide to the C=C bond | -72.1 | -24.4
C=CC1CCCC(c2ccccc2)C1 + hydrogen bromide, Br ⇌ CC(Br)C1CCCC(c2ccccc2)C1: addition of hydrogen bromide to the C=C bond | -81.1 | -33.4
C=CC1CCCC(c2ccccc2)C1 + chlorine, ClCl ⇌ C=CC1CCCC(c2cccc(Cl)c2)C1 + hydrogen chloride, Cl: chlorination of the aromatic ring | -125.0 | -122.3
CC(=O)C1CCCC(Br)C1 + hydrogen chloride, Cl ⇌ CC(=O)C1CCCC(Cl)C1 + hydrogen bromide, Br: exchange of bromine for chlorine | 8.0 | 7.8
CC(=O)C1CCCC(Br)C1 + methane, C ⇌ ethane, CC + O=CC1CCCC(Br)C1: exchange of groups with methane | 40.4 | 37.8
CC(=O)C1CCCC(Br)C1 + methylamine, CN ⇌ CN=C(C)C1CCCC(Br)C1 + water, O: imine formation with methylamine | -1.0 | 4.1
CC(=O)C1CCCC(Br)C1 ⇌ CC(=O)C1C=CCCC1 + hydrogen bromide, Br: loss of hydrogen bromide | 77.4 | 31.6
CC(=O)C1CCCC(C#N)C1 + chlorine, ClCl ⇌ CC(=O)C1(Cl)CCCC(C#N)C1 + hydrogen chloride, Cl: chlorination of a saturated carbon | -124.5 | -119.9
CC(=O)C1CCCC(C#N)C1 + methane, C ⇌ ethane, CC + N#CC1CCCC(C=O)C1: exchange of groups with methane | 41.0 | 38.2
CC(=O)C1CCCC(C#N)C1 + water, O ⇌ CC(=O)C1CCCC(C(N)=O)C1: addition of water to the C≡N bond | -70.6 | -22.1
CC(=O)C1CCCC(C#N)C1 + methane, C ⇌ CC1CCCC(C#N)C1 + acetaldehyde, CC=O: exchange of groups with methane | 35.8 | 28.3
CC(=O)C1CCCC(C(=O)O)C1 ⇌ acetylcyclohexane, CC(=O)C1CCCCC1 + carbon dioxide, O=C=O: loss of carbon dioxide | -21.5 | -67.8
CC(=O)C1CCCC(C(=O)O)C1 + methylamine, CN ⇌ CNC(=O)C1CCCC(C(C)=O)C1 + water, O: condensation of the acid with methylamine | -25.7 | -24.2
CC(=O)C1CCCC(C(=O)O)C1 + chlorine, ClCl ⇌ CC(=O)C1CC(C(=O)O)CCC1Cl + hydrogen chloride, Cl: chlorination of a saturated carbon | -131.4 | -126.8
CC(=O)C1CCCC(C(=O)O)C1 + hydroxylamine, NO ⇌ CC(=NO)C1CCCC(C(=O)O)C1 + water, O: oxime formation | -45.6 | -39.6
CC(=O)C1CCCC(C(C)=O)C1 + water, O ⇌ CC(=O)C1CCCC(C(C)(O)O)C1: hydration of the carbonyl group | -20.7 | 28.9
CC(=O)C1CCCC(C(C)=O)C1 + hydrogen, [H][H] ⇌ CC(=O)C1CCCC(C(C)O)C1: hydrogenation of the C=O bond | -56.5 | -20.7
CC(=O)C1CCCC(C(C)=O)C1 + chlorine, ClCl ⇌ CC(=O)C1CCC(Cl)C(C(C)=O)C1 + hydrogen chloride, Cl: chlorination of a saturated carbon | -131.5 | -130.1
CC(=O)C1CCCC(C(C)=O)C1 + hydrogen cyanide, C#N ⇌ CC(=O)C1CCCC(C(C)(O)C#N)C1: addition of hydrogen cyanide to the carbonyl group | -44.7 | 3.9
CC(=O)C1CCCC(C(C)C)C1 + methanol, CO ⇌ COC(C)(O)C1CCCC(C(C)C)C1: addition of methanol to the carbonyl group | -17.0 | 43.2
CC(=O)C1CCCC(C(C)C)C1 + water, O ⇌ CC(C)C1CCCC(C(C)(O)O)C1: hydration of the carbonyl group | -21.0 | 30.5
CC(=O)C1CCCC(C(C)C)C1 + chlorine, ClCl ⇌ CC(C)C1CCCC(C(=O)CCl)C1 + hydrogen chloride, Cl: chlorination of a saturated carbon | -104.1 | -100.8
CC(=O)C1CCCC(C(C)C)C1 + chlorine, ClCl ⇌ CC(=O)C1CC(C(C)C)CCC1Cl + hydrogen chloride, Cl: chlorination of a saturated carbon | -136.1 | -133.3
CC(=O)C1CCCC(C(F)(F)F)C1 + methylamine, CN ⇌ CN=C(C)C1CCCC(C(F)(F)F)C1 + water, O: imine formation with methylamine | -2.7 | 0.8
CC(=O)C1CCCC(C(F)(F)F)C1 + hydroxylamine, NO ⇌ CC(=NO)C1CCCC(C(F)(F)F)C1 + water, O: oxime formation | -47.0 | -41.6
CC(=O)C1CCCC(C(F)(F)F)C1 + hydrogen cyanide, C#N ⇌ CC(O)(C#N)C1CCCC(C(F)(F)F)C1: addition of hydrogen cyanide to the carbonyl group | -45.8 | 2.6
CC(=O)C1CCCC(C(F)(F)F)C1 + hydrogen, [H][H] ⇌ CC(O)C1CCCC(C(F)(F)F)C1: hydrogenation of the C=O bond | -58.8 | -22.2
CC(=O)C1CCCC(C)C1 + chlorine, ClCl ⇌ CC(=O)C1CCCC(C)(Cl)C1 + hydrogen chloride, Cl: chlorination of a saturated carbon | -143.8 | -139.7
CC(=O)C1CCCC(C)C1 + hydrogen, [H][H] ⇌ CC1CCCC(C(C)O)C1: hydrogenation of the C=O bond | -55.6 | -17.3
CC(=O)C1CCCC(C)C1 + methane, C ⇌ CC1CCCC(C)C1 + acetaldehyde, CC=O: exchange of groups with methane | 36.2 | 28.8
CC(=O)C1CCCC(C)C1 + hydrogen cyanide, C#N ⇌ CC1CCCC(C(C)(O)C#N)C1: addition of hydrogen cyanide to the carbonyl group | -46.5 | 2.9